## Bonds broken and formed, computed (gas phase, 298.15 K, bond dissociation enthalpies in kcal/mol, machine-learned potential, ±0.5 kcal/mol)

O=C=C(CC(F)(F)F)C(F)F + C -> CCC(F)(F)F + O=C=CC(F)F; broken C-C in O=C=C(CC(F)(F)F)C(F)F 96.7, C-H in C 104.7; formed C-C in CCC(F)(F)F 93.9, C-H in O=C=CC(F)F 107.4; ΔH 201.4 - 201.3 = 0.1 kcal/mol